Calculated enthalpies of isomers (isolated molecules, 298.15 K):

C15H19NO2S2 (±0.9 kcal/mol):

isomer	enthalpy above the lowest of these (kcal/mol)
C#C[C@@]1(Sc2ccccc2CC)OSC[C@@H]1COCN	70.2
O=C(Nc1ccccc1)[C@@]12CCO[C@@H]1CCCSCS2	0.0

C11H15NO2 (±0.2 kcal/mol):

isomer	enthalpy above the lowest of these (kcal/mol)
OCCC/C(Cc1ccccc1)=N/O	0.1
OCCC/C(Cc1ccccc1)=N\O	0.0

C5H8ClNO4 (±0.5 kcal/mol):

isomer	enthalpy above the lowest of these (kcal/mol)
O=C(O)CCC[C@@H](Cl)[N+](=O)[O-]	67.2
CC(=O)O[C@@H](NCCl)C(=O)O	4.9
CC(=O)NCOC(=O)[C@@H](O)Cl	4.8
CC(=O)OCOC(=O)NCCl	0.0